## Enthalpies of homolysis (calculated, isolated molecules, 298.15 K, from a machine-learned potential, ±0.02 eV)

### [SiH3]OCC1CO1

bond: radicals formed, enthalpy of homolysis (eV)
- Si-H: [SiH2]OCC1CO1 + [H] (hydrogen atom), 4.050
- C-C: [CH2]O[SiH3] + [CH]1CO1, 4.057
- C-O: [O][SiH3] + [CH2]C1CO1, 4.062
- C-H: [SiH3]O[CH]C1CO1 + [H] (hydrogen atom), 4.092
- C-H: [SiH3]OCC1[CH]O1 + [H] (hydrogen atom), 4.503
- C-H: [SiH3]OC[C]1CO1 + [H] (hydrogen atom), 4.531
- O-Si: [SiH3] + [O]CC1CO1, 4.904

### CCOC1CC(NC)S1

- C-O: [CH2]C (ethyl radical) + CNC1CC([O])S1, 3.586
- C-N: CCOC1C[CH]S1 + C[NH], 3.623
- C-N: CCOC1CC([NH])S1 + [CH3] (methyl radical), 3.641
- C-O: CC[O] + CNC1C[CH]S1, 3.665
- C-C: [CH3] (methyl radical) + [CH2]OC1CC(NC)S1, 3.859
- C-H: CCO[C]1CC(NC)S1 + [H] (hydrogen atom), 4.038
- C-H: [CH2]NC1CC(OCC)S1 + [H] (hydrogen atom), 4.076
- C-H: CCOC1C[C](NC)S1 + [H] (hydrogen atom), 4.088
- C-H: C[CH]OC1CC(NC)S1 + [H] (hydrogen atom), 4.187
- N-H: CCOC1CC([N]C)S1 + [H] (hydrogen atom), 4.196
- C-H: CCOC1[CH]C(NC)S1 + [H] (hydrogen atom), 4.416
- C-H: [CH2]COC1CC(NC)S1 + [H] (hydrogen atom), 4.451

### C=CS(C)=O

- C-S: C=C[S]=O + [CH3] (methyl radical), 2.217
- C-S: [CH]=C (vinyl radical) + C[S]=O, 2.777
- C-H: [CH2]S(=O)C=C + [H] (hydrogen atom), 4.430
- C-H: C=[C]S(C)=O + [H] (hydrogen atom), 4.716
- C-H: [CH]=CS(C)=O + [H] (hydrogen atom), 4.798

### CSC1CC(O)OC1=O

- C-S: C[S] + O=C1[CH]CC(O)O1, 2.935
- C-S: [CH3] (methyl radical) + O=C1OC(O)CC1[S], 3.329
- C-H: CS[C]1CC(O)OC1=O + [H] (hydrogen atom), 3.680
- C-H: [CH2]SC1CC(O)OC1=O + [H] (hydrogen atom), 4.151
- C-H: CSC1C[C](O)OC1=O + [H] (hydrogen atom), 4.253
- C-H: CSC1[CH]C(O)OC1=O + [H] (hydrogen atom), 4.350
- C-O: CSC1C[CH]OC1=O + [OH] (hydroxyl radical), 4.388
- O-H: CSC1CC([O])OC1=O + [H] (hydrogen atom), 4.644

### O=CCCOC(F)(F)F

- C-C: [CH2]C=O + [CH2]OC(F)(F)F, 3.622
- C-C: [CH]=O (formyl radical) + [CH2]COC(F)(F)F, 3.637
- C-H: O=[C]CCOC(F)(F)F + [H] (hydrogen atom), 3.913
- C-H: O=C[CH]COC(F)(F)F + [H] (hydrogen atom), 4.028
- C-O: [CH2]CC=O + [O]C(F)(F)F, 4.258
- C-H: O=CC[CH]OC(F)(F)F + [H] (hydrogen atom), 4.322
- C-O: [O]CCC=O + F[C](F)F, 4.560
- C-F: O=CCCO[C](F)F + [F] (fluorine atom), 5.562